# Geometry (calculated, gas phase, Å, at the energy minimum)

19
C7H10O2
H 2.2834 2.4266 -0.9319
C -0.1194 0.3129 0.7867
C -0.1895 -1.6661 -0.9125
C 0.1552 -1.1026 0.4391
H -0.6487 -1.0041 -1.6312
O 1.5374 2.5346 -1.5247
H -1.9964 -1.6213 0.3693
H 1.0158 -1.5280 0.9382
C 0.0787 1.3837 0.0007
H 1.2124 0.4802 -1.5778
C -1.0072 -2.0454 0.2865
H -0.8561 1.6475 2.3548
H -0.9004 -3.0375 0.6945
C -0.6359 0.5844 2.1466
O -0.7987 -0.2624 2.9949
C 0.6846 1.4096 -1.3672
H -0.0948 1.5309 -2.1200
H 0.4749 -2.4038 -1.3354
H -0.1954 2.3607 0.3895

Structure: O=C/C(=C/CO)C1CC1

15
C6H7FO
H 0.3920 0.3576 2.6375
C -1.0786 0.9233 1.0682
C 0.7134 0.6011 -1.5412
H -0.6634 -1.2384 1.1047
C 0.2922 0.6783 1.6123
C 0.1935 -0.4975 -0.7135
H 1.0824 1.3059 1.2345
H -1.1764 1.7103 0.3389
F -0.1886 -2.8051 -0.7305
C 0.2357 -1.6887 -1.3212
H 0.6083 -1.8572 -2.3211
H 1.0602 0.2956 -2.5443
O 0.7783 1.7609 -1.1971
C -0.3218 -0.3181 0.6559
H -1.9271 0.7719 1.7168

Structure: O=C/C(=C/F)C1CC1

15
C6H7FO
H -1.2945 0.5377 1.1047
C 1.6500 -0.5922 -0.4256
H -2.5477 -0.5639 -0.6840
H 0.4018 0.1476 2.6956
F 2.2600 -0.5074 2.2742
C -1.5008 -0.3864 -0.8754
H -0.9999 -1.1254 -1.4781
H -1.7561 1.8237 -0.9250
H -0.2266 1.2054 -1.7123
H 2.6373 -0.8721 -0.0342
C -1.0315 1.0297 -1.0182
C 1.0353 -0.1471 1.8713
C 0.6656 -0.1608 0.5850
O 1.4181 -0.6458 -1.6153
C -0.7111 0.2570 0.2375

Structure: O=C/C(=C\F)C1CC1

16
C6H8O2
C -1.4956 0.6460 -0.5476
H 1.6427 -2.1297 -0.7822
C 1.9957 -0.0243 0.7141
H -2.5580 0.5899 -0.3635
C -0.5524 0.2057 0.5613
H 2.8658 -0.6248 0.3884
H 0.1366 2.1235 -0.2801
H -1.2159 2.2831 0.9281
C -0.6963 1.6564 0.2211
H -1.1933 0.4560 -1.5677
H -1.0245 -0.1036 1.4850
H -1.1275 -1.6866 -0.8185
O 2.1488 0.9442 1.4285
O -0.3560 -2.2197 -1.0512
C 0.7233 -1.6171 -0.5334
C 0.7065 -0.4991 0.2179

Structure: O=C/C(=C/O)C1CC1